Effects of one substituent (calculated, isolated molecules, 298.15 K, machine-learned potential, ±0.5 kcal/mol)

**Bond dissociation enthalpy**

substituent,molecule,product,bond dissociation enthalpy (kcal/mol)
dimethylamino,CC(C)CNS(=O)(=O)c1cccc(N(C)C)c1,CC(C)CNS(=O)(=O)c1c[c]cc(N(C)C)c1 + [H],112.5
tert-butyl,CC(C)CNS(=O)(=O)c1cccc(C(C)(C)C)c1,CC(C)CNS(=O)(=O)c1c[c]cc(C(C)(C)C)c1 + [H],112.7
aminomethyl,CC(C)CNS(=O)(=O)c1cccc(CN)c1,CC(C)CNS(=O)(=O)c1c[c]cc(CN)c1 + [H],112.8
hydroxymethyl,CC(C)CNS(=O)(=O)c1cccc(CO)c1,CC(C)CNS(=O)(=O)c1c[c]cc(CO)c1 + [H],112.9
amino,CC(C)CNS(=O)(=O)c1cccc(N)c1,CC(C)CNS(=O)(=O)c1c[c]cc(N)c1 + [H],112.9
cyclopropyl,CC(C)CNS(=O)(=O)c1cccc(C2CC2)c1,CC(C)CNS(=O)(=O)c1c[c]cc(C2CC2)c1 + [H],112.9
ethyl,CCc1cccc(S(=O)(=O)NCC(C)C)c1,CCc1c[c]cc(S(=O)(=O)NCC(C)C)c1 + [H],112.9
H,CC(C)CNS(=O)(=O)c1ccccc1,CC(C)CNS(=O)(=O)c1c[c]ccc1 + [H],113.0
acetamido,CC(=O)Nc1cccc(S(=O)(=O)NCC(C)C)c1,CC(=O)Nc1c[c]cc(S(=O)(=O)NCC(C)C)c1 + [H],113.0
methoxy,COc1cccc(S(=O)(=O)NCC(C)C)c1,COc1c[c]cc(S(=O)(=O)NCC(C)C)c1 + [H],113.0
methylthio,CSc1cccc(S(=O)(=O)NCC(C)C)c1,CSc1c[c]cc(S(=O)(=O)NCC(C)C)c1 + [H],113.0
vinyl,C=Cc1cccc(S(=O)(=O)NCC(C)C)c1,C=Cc1c[c]cc(S(=O)(=O)NCC(C)C)c1 + [H],113.1
mercapto,CC(C)CNS(=O)(=O)c1cccc(S)c1,CC(C)CNS(=O)(=O)c1c[c]cc(S)c1 + [H],113.1
acetoxy,CC(=O)Oc1cccc(S(=O)(=O)NCC(C)C)c1,CC(=O)Oc1c[c]cc(S(=O)(=O)NCC(C)C)c1 + [H],113.3
fluoro,CC(C)CNS(=O)(=O)c1cccc(F)c1,CC(C)CNS(=O)(=O)c1c[c]cc(F)c1 + [H],113.4
methoxycarbonyl,COC(=O)c1cccc(S(=O)(=O)NCC(C)C)c1,COC(=O)c1c[c]cc(S(=O)(=O)NCC(C)C)c1 + [H],113.4
carboxy,CC(C)CNS(=O)(=O)c1cccc(C(=O)O)c1,CC(C)CNS(=O)(=O)c1c[c]cc(C(=O)O)c1 + [H],113.5
trifluoromethyl,CC(C)CNS(=O)(=O)c1cccc(C(F)(F)F)c1,CC(C)CNS(=O)(=O)c1c[c]cc(C(F)(F)F)c1 + [H],113.7
cyano,CC(C)CNS(=O)(=O)c1cccc(C#N)c1,CC(C)CNS(=O)(=O)c1c[c]cc(C#N)c1 + [H],113.8
nitro,CC(C)CNS(=O)(=O)c1cccc([N+](=O)[O-])c1,CC(C)CNS(=O)(=O)c1c[c]cc([N+](=O)[O-])c1 + [H],113.9

substituent,molecule,product,bond dissociation enthalpy (kcal/mol)
ethynyl,C#CCS(=O)(=O)NCS,C#C[CH]S(=O)(=O)NCS + [H],91.4
phenyl,O=S(=O)(Cc1ccccc1)NCS,O=S(=O)([CH]c1ccccc1)NCS + [H],92.9
acetamido,CC(=O)NCS(=O)(=O)NCS,CC(=O)N[CH]S(=O)(=O)NCS + [H],94.2
hydroxy,O=S(=O)(CO)NCS,O=S(=O)([CH]O)NCS + [H],94.5
formyl,O=CCS(=O)(=O)NCS,O=C[CH]S(=O)(=O)NCS + [H],95.1
methoxy,COCS(=O)(=O)NCS,CO[CH]S(=O)(=O)NCS + [H],95.9
cyclopropyl,O=S(=O)(CC1CC1)NCS,O=S(=O)([CH]C1CC1)NCS + [H],97.2
chloro,O=S(=O)(CCl)NCS,O=S(=O)([CH]Cl)NCS + [H],97.6
acetyl,CC(=O)CS(=O)(=O)NCS,CC(=O)[CH]S(=O)(=O)NCS + [H],97.8
methoxycarbonyl,COC(=O)CS(=O)(=O)NCS,COC(=O)[CH]S(=O)(=O)NCS + [H],98.1
benzyl,O=S(=O)(CCc1ccccc1)NCS,O=S(=O)([CH]Cc1ccccc1)NCS + [H],98.9
tert-butyl,CC(C)(C)CS(=O)(=O)NCS,CC(C)(C)[CH]S(=O)(=O)NCS + [H],99.0
bromo,O=S(=O)(CBr)NCS,O=S(=O)([CH]Br)NCS + [H],99.2
methyl,CCS(=O)(=O)NCS,C[CH]S(=O)(=O)NCS + [H],100.0
isopropyl,CC(C)CS(=O)(=O)NCS,CC(C)[CH]S(=O)(=O)NCS + [H],100.5
fluoro,O=S(=O)(CF)NCS,O=S(=O)([CH]F)NCS + [H],101.1
hydroxymethyl,O=S(=O)(CCO)NCS,O=S(=O)([CH]CO)NCS + [H],101.2
methylsulfonyl,CS(=O)(=O)CS(=O)(=O)NCS,CS(=O)(=O)[CH]S(=O)(=O)NCS + [H],101.9
trifluoromethyl,O=S(=O)(CC(F)(F)F)NCS,O=S(=O)([CH]C(F)(F)F)NCS + [H],103.7
H,CS(=O)(=O)NCS,[CH2]S(=O)(=O)NCS + [H],104.1

**Proton affinity**

substituent,molecule,product,proton affinity (kcal/mol)
nitro,O=[N+]([O-])C1CSCS1,O=[N+]([O-])C1C[SH+]CS1,190.4
trifluoromethyl,FC(F)(F)C1CSCS1,FC(F)(F)C1C[SH+]CS1,191.0
chloromethyl,ClCC1CSCS1,ClCC1C[SH+]CS1,195.1
4-pyridyl,c1cc(C2CSCS2)ccn1,c1cc(C2C[SH+]CS2)ccn1,196.1
hydroxy,OC1CSCS1,OC1C[SH+]CS1,196.8
formyl,O=CC1CSCS1,O=CC1C[SH+]CS1,198.3
isopropyl,CC(C)C1CSCS1,CC(C)C1C[SH+]CS1,199.3
isopropenyl,C=C(C)C1CSCS1,C=C(C)C1C[SH+]CS1,199.4
2-oxopropyl,CC(=O)CC1CSCS1,CC(=O)CC1C[SH+]CS1,199.7
2-thienyl,c1csc(C2CSCS2)c1,c1csc(C2C[SH+]CS2)c1,200.3
methoxy,COC1CSCS1,COC1C[SH+]CS1,200.9
2-furyl,c1coc(C2CSCS2)c1,c1coc(C2C[SH+]CS2)c1,201.2
dihydroxyboryl,OB(O)C1CSCS1,OB(O)C1C[SH+]CS1,201.2
carbamoyl,NC(=O)C1CSCS1,NC(=O)C1C[SH+]CS1,202.1
4-methoxyphenyl,COc1ccc(C2CSCS2)cc1,COc1ccc(C2C[SH+]CS2)cc1,202.4
acetyl,CC(=O)C1CSCS1,CC(=O)C1C[SH+]CS1,202.6
benzyl,c1ccc(CC2CSCS2)cc1,c1ccc(CC2C[SH+]CS2)cc1,202.8
dimethylphosphino,CP(C)C1CSCS1,CP(C)C1C[SH+]CS1,203.0
methoxycarbonyl,COC(=O)C1CSCS1,COC(=O)C1C[SH+]CS1,203.3
4-aminophenyl,Nc1ccc(C2CSCS2)cc1,Nc1ccc(C2C[SH+]CS2)cc1,205.0